Conformers (calculated, gas phase, atoms numbered as in the SMILES, hydrogens last, ±0.4 kJ/mol)

O=C(/C=C\[C@H](O)CO)[C@@H]1CO1:

conformer: shape, ΔE (kJ/mol)
1: O1-C2-C3-C4 21°; C3-C4-C5-O6 -73°; C4-C5-O6-H15 68°; C4-C5-C7-O8 62°; C5-C7-O8-H18 52°; hydrogen bond O6-H···O1 1.96 Å, 0.00
2: O1-C2-C3-C4 -8°; C3-C4-C5-O6 -160°; C4-C5-O6-H15 -163°; C4-C5-C7-O8 175°; C5-C7-O8-H18 77°; hydrogen bond O6-H···O8 2.26 Å, 5.52
3: O1-C2-C3-C4 -9°; C3-C4-C5-O6 -159°; C4-C5-O6-H15 -167°; C4-C5-C7-O8 174°; C5-C7-O8-H18 -172°; hydrogen bond O6-H···O8 2.19 Å, 9.42
4: O1-C2-C3-C4 -126°; C3-C4-C5-O6 -114°; C4-C5-O6-H15 73°; C4-C5-C7-O8 179°; C5-C7-O8-H18 -49°; hydrogen bond O6-H···O11 2.06 Å; hydrogen bond O8-H···O6 2.26 Å, 11.66

C=CCC[C@](O)(OC)c1cccs1:

1: C1-C2-C3-C4 -120°; C2-C3-C4-C5 179°; C3-C4-C5-O6 -61°; C4-C5-O6-H21 -53°; C4-C5-O7-C8 180°, 0.00
2: C1-C2-C3-C4 107°; C2-C3-C4-C5 66°; C3-C4-C5-O6 -66°; C4-C5-O6-H21 -44°; C4-C5-O7-C8 179°, 3.08
3: C1-C2-C3-C4 117°; C2-C3-C4-C5 175°; C3-C4-C5-O6 60°; C4-C5-O6-H21 -51°; C4-C5-O7-C8 179°, 3.30
4: C1-C2-C3-C4 -116°; C2-C3-C4-C5 86°; C3-C4-C5-O6 -51°; C4-C5-O6-H21 -22°; C4-C5-O7-C8 179°, 3.70
5: C1-C2-C3-C4 1°; C2-C3-C4-C5 179°; C3-C4-C5-O6 62°; C4-C5-O6-H21 -53°; C4-C5-O7-C8 179°, 4.77

Cc1ccc2ccc(C=O)cc2n1:

1: C7-C8-C9-O10 0°, 0.00
2: C7-C8-C9-O10 -180°, 5.70

CC[C@H](Br)CCCl:

1: C1-C2-C3-Br4 -63°; C2-C3-C5-C6 -174°; C3-C5-C6-Cl7 63°, 0.00
2: C1-C2-C3-Br4 -170°; C2-C3-C5-C6 -175°; C3-C5-C6-Cl7 63°, 2.84
3: C1-C2-C3-Br4 -64°; C2-C3-C5-C6 -175°; C3-C5-C6-Cl7 176°, 4.05
4: C1-C2-C3-Br4 68°; C2-C3-C5-C6 -56°; C3-C5-C6-Cl7 -60°, 5.84
5: C1-C2-C3-Br4 -171°; C2-C3-C5-C6 -176°; C3-C5-C6-Cl7 176°, 6.58

CCOCCc1c(NC(=O)[C@H]2C[C@@H]2CN)c(Cl)cc2ccccc12:

1: C1-C2-O3-C4 180°; C2-O3-C4-C5 175°; O3-C4-C5-C6 177°; C4-C5-C6-C7 108°; C6-C7-N8-C9 -73°, 0.00
2: C1-C2-O3-C4 -178°; C2-O3-C4-C5 -84°; O3-C4-C5-C6 175°; C4-C5-C6-C7 -107°; C6-C7-N8-C9 75°, 3.50
3: C1-C2-O3-C4 -180°; C2-O3-C4-C5 176°; O3-C4-C5-C6 -67°; C4-C5-C6-C7 -85°; C6-C7-N8-C9 -73°, 14.11
4: C1-C2-O3-C4 -172°; C2-O3-C4-C5 -71°; O3-C4-C5-C6 -156°; C4-C5-C6-C7 -48°; C6-C7-N8-C9 -58°, 14.68
5: C1-C2-O3-C4 -180°; C2-O3-C4-C5 -180°; O3-C4-C5-C6 179°; C4-C5-C6-C7 94°; C6-C7-N8-C9 72°, 18.77

CN(/C=C/C=O)COc1ccccc1:

1: C1-N2-C3-C4 -7°; C3-C4-C5-O6 -179°; C1-N2-C7-O8 -68°; N2-C7-O8-C9 -69°; C7-O8-C9-C10 107°, 0.00
2: C1-N2-C3-C4 -9°; C3-C4-C5-O6 -180°; C1-N2-C7-O8 -70°; N2-C7-O8-C9 175°; C7-O8-C9-C10 -174°, 1.33
3: C1-N2-C3-C4 -9°; C3-C4-C5-O6 -180°; C1-N2-C7-O8 -72°; N2-C7-O8-C9 179°; C7-O8-C9-C10 179°, 1.36
4: C1-N2-C3-C4 2°; C3-C4-C5-O6 -179°; C1-N2-C7-O8 -59°; N2-C7-O8-C9 -70°; C7-O8-C9-C10 174°, 2.52